**Bond lengths and angles, computed (isolated molecules, atoms numbered as in the SMILES, hydrogens last)**

**COC(=O)[C@H](C1CCCCC1)[C@@H]1CN[C@H](C(C)C)C1**

bond: length (Å)
C1-O2: 1.431
O2-C3: 1.345
C3=O4: 1.207
C3-C5: 1.511
C5-C6: 1.543
C6-C7: 1.529
C7-C8: 1.525
C8-C9: 1.524
C9-C10: 1.524
C10-C11: 1.526
C5-C12: 1.530
C12-C13: 1.543
C13-N14: 1.462
N14-C15: 1.462
C15-C16: 1.522
C16-C17: 1.524
C16-C18: 1.524
C15-C19: 1.527
C11-C6: 1.529
C19-C12: 1.542

angle: value (degrees)
C1-O2-C3: 114.4
O2-C3-O4: 122.8
O2-C3-C5: 112.0
O4-C3-C5: 125.2
C3-C5-C6: 110.2
C3-C5-C12: 109.1
C6-C5-C12: 113.8
C5-C6-C7: 111.5
C5-C6-C11: 114.2
C7-C6-C11: 110.1
C6-C7-C8: 111.5
C7-C8-C9: 110.8
C8-C9-C10: 110.7
C9-C10-C11: 111.5

**COC(=O)[C@H](/C=N/O)[P@](C)n1ncnn1**

bond: length (Å)
C1-O2: 1.437
O2-C3: 1.336
C3=O4: 1.205
C3-C5: 1.508
C5-C6: 1.494
C6=N7: 1.272
N7-O8: 1.392
C5-P9: 1.877
P9-C10: 1.820
P9-N11: 1.774
N11:N12: 1.332
N12:C13: 1.321
C13:N14: 1.351
N14:N15: 1.307
N15:N11: 1.331

angle: value (degrees)
C1-O2-C3: 114.5
O2-C3-O4: 124.5
O2-C3-C5: 111.1
O4-C3-C5: 124.3
C3-C5-C6: 111.0
C3-C5-P9: 112.8
C6-C5-P9: 109.7
C5-C6-N7: 118.4
C6-N7-O8: 111.4
C5-P9-C10: 103.1
C5-P9-N11: 95.5
C10-P9-N11: 97.2
P9-N11-N12: 120.1
P9-N11-N15: 126.7

**COC(=O)[C@H](/C=N/O)[P@@](C)n1ncnn1**

bond: length (Å)
C1-O2: 1.437
O2-C3: 1.337
C3=O4: 1.204
C3-C5: 1.508
C5-C6: 1.495
C6=N7: 1.273
N7-O8: 1.397
C5-P9: 1.875
P9-C10: 1.818
P9-N11: 1.767
N11:N12: 1.334
N12:C13: 1.321
C13:N14: 1.352
N14:N15: 1.306
N15:N11: 1.333

angle: value (degrees)
C1-O2-C3: 114.5
O2-C3-O4: 124.4
O2-C3-C5: 111.6
O4-C3-C5: 124.0
C3-C5-C6: 114.1
C3-C5-P9: 111.5
C6-C5-P9: 109.5
C5-C6-N7: 117.6
C6-N7-O8: 110.6
C5-P9-C10: 101.4
C5-P9-N11: 98.1
C10-P9-N11: 98.1
P9-N11-N12: 120.3
P9-N11-N15: 126.4

**COC(=O)[C@H](/C=N\O)[P@@](C)n1ncnn1**

bond: length (Å)
C1-O2: 1.437
O2-C3: 1.336
C3=O4: 1.204
C3-C5: 1.512
C5-C6: 1.495
C6=N7: 1.277
N7-O8: 1.402
C5-P9: 1.878
P9-C10: 1.818
P9-N11: 1.761
N11:N12: 1.335
N12:C13: 1.319
C13:N14: 1.354
N14:N15: 1.304
N15:N11: 1.333

angle: value (degrees)
C1-O2-C3: 114.5
O2-C3-O4: 124.6
O2-C3-C5: 110.6
O4-C3-C5: 124.7
C3-C5-C6: 110.3
C3-C5-P9: 107.0
C6-C5-P9: 107.9
C5-C6-N7: 126.5
C6-N7-O8: 111.8
C5-P9-C10: 99.6
C5-P9-N11: 96.4
C10-P9-N11: 98.1
P9-N11-N12: 126.2
P9-N11-N15: 120.2